# Conformers, calculated (gas phase, atoms numbered as in the SMILES, hydrogens last, ±0.1 kcal/mol)

## CC(=O)O/C=C\C=C/C(C)(C)C

conformer	shape	relative energy (kcal/mol)
1	C1-C2-O4-C5 -180°; C2-O4-C5-C6 -180°; C5-C6-C7-C8 180°; C7-C8-C9-C10 180°	0.00
2	C1-C2-O4-C5 -179°; C2-O4-C5-C6 -178°; C5-C6-C7-C8 -178°; C7-C8-C9-C10 -123°	0.36

## CC(=O)O/C=C/C=C/C=O

conformer	shape	relative energy (kcal/mol)
1	C1-C2-O4-C5 180°; C2-O4-C5-C6 180°; C5-C6-C7-C8 180°; C7-C8-C9-O10 180°	0.00
2	C1-C2-O4-C5 -180°; C2-O4-C5-C6 -179°; C5-C6-C7-C8 -180°; C7-C8-C9-O10 0°	1.80
3	C1-C2-O4-C5 -179°; C2-O4-C5-C6 6°; C5-C6-C7-C8 -179°; C7-C8-C9-O10 -180°	3.29
4	C1-C2-O4-C5 179°; C2-O4-C5-C6 176°; C5-C6-C7-C8 -25°; C7-C8-C9-O10 -179°	3.29
5	C1-C2-O4-C5 -180°; C2-O4-C5-C6 -2°; C5-C6-C7-C8 180°; C7-C8-C9-O10 0°	4.82

## CC(=O)O/C=C\C=C/C=O

conformer	shape	relative energy (kcal/mol)
1	C1-C2-O4-C5 180°; C2-O4-C5-C6 179°; C5-C6-C7-C8 180°; C7-C8-C9-O10 180°	0.00
2	C1-C2-O4-C5 179°; C2-O4-C5-C6 -179°; C5-C6-C7-C8 179°; C7-C8-C9-O10 0°	0.31
3	C1-C2-O4-C5 179°; C2-O4-C5-C6 -178°; C5-C6-C7-C8 45°; C7-C8-C9-O10 -166°	2.38

## CC(=O)O/C=C\C=C\C=O

conformer	shape	relative energy (kcal/mol)
1	C1-C2-O4-C5 180°; C2-O4-C5-C6 -180°; C5-C6-C7-C8 180°; C7-C8-C9-O10 180°	0.00
2	C1-C2-O4-C5 -180°; C2-O4-C5-C6 179°; C5-C6-C7-C8 180°; C7-C8-C9-O10 0°	1.82
3	C1-C2-O4-C5 179°; C2-O4-C5-C6 179°; C5-C6-C7-C8 1°; C7-C8-C9-O10 180°	2.11

## CC(=O)O/C=C/C=C/CCO

conformer	shape	relative energy (kcal/mol)
1	C1-C2-O4-C5 -180°; C2-O4-C5-C6 179°; C5-C6-C7-C8 179°; C7-C8-C9-C10 -108°; C8-C9-C10-O11 64°	0.00
2	C1-C2-O4-C5 -180°; C2-O4-C5-C6 -178°; C5-C6-C7-C8 -180°; C7-C8-C9-C10 -120°; C8-C9-C10-O11 -64°	1.22
3	C1-C2-O4-C5 179°; C2-O4-C5-C6 -179°; C5-C6-C7-C8 180°; C7-C8-C9-C10 14°; C8-C9-C10-O11 66°	1.48
4	C1-C2-O4-C5 179°; C2-O4-C5-C6 180°; C5-C6-C7-C8 -180°; C7-C8-C9-C10 123°; C8-C9-C10-O11 -59°	1.88
5	C1-C2-O4-C5 180°; C2-O4-C5-C6 -179°; C5-C6-C7-C8 -180°; C7-C8-C9-C10 -1°; C8-C9-C10-O11 178°	2.29

## CC(=O)O/C=C/C=C\CCO

conformer	shape	relative energy (kcal/mol)
1	C1-C2-O4-C5 -180°; C2-O4-C5-C6 -179°; C5-C6-C7-C8 -180°; C7-C8-C9-C10 106°; C8-C9-C10-O11 175°	0.00
2	C1-C2-O4-C5 -178°; C2-O4-C5-C6 -176°; C5-C6-C7-C8 -180°; C7-C8-C9-C10 -122°; C8-C9-C10-O11 -63°	0.18
3	C1-C2-O4-C5 176°; C2-O4-C5-C6 151°; C5-C6-C7-C8 43°; C7-C8-C9-C10 -100°; C8-C9-C10-O11 165°	1.75
4	C1-C2-O4-C5 -180°; C2-O4-C5-C6 180°; C5-C6-C7-C8 178°; C7-C8-C9-C10 -31°; C8-C9-C10-O11 -51°	2.43